# Isomers (computed, isolated molecules, 298.15 K)

## C11H14N2 (±0.2 kcal/mol)

| isomer | relative enthalpy (kcal/mol) |
| --- | --- |
| c1cc2c(nn1)[C@H]1CCC[C@H]1CC2 | 0.0 |
| c1cc2c(nn1)[C@H]1CCC[C@@H]1CC2 | 2.1 |

## C12H11ClN2 (±0.7 kcal/mol)

| isomer | relative enthalpy (kcal/mol) |
| --- | --- |
| Cc1ccc(-c2nccc(CCl)n2)cc1 | 0.0 |
| Cl[C@H](Cc1ccncc1)c1ccncc1 | 10.0 |
| C=CCc1cc(-c2ccc(Cl)cc2)[nH]n1 | 26.0 |
| C=C[C@H](N/C=C\C#N)c1ccc(Cl)cc1 | 35.6 |
| C=C[C@H](C#N)N/C=C\c1ccc(Cl)cc1 | 41.6 |

## C10H13F3N4O4S (±0.9 kcal/mol)

| isomer | relative enthalpy (kcal/mol) |
| --- | --- |
| CO[C@H](NC(=O)[C@]1(OC)C[C@@H](C(F)(F)F)CS1)c1nnon1 | 0.0 |
| CN[C@H](C)N(C#CS(N)(=O)=O)c1c(OCC(F)F)noc1F | 57.5 |

## C14H23F2NO (±0.3 kcal/mol)

| isomer | relative enthalpy (kcal/mol) |
| --- | --- |
| CC(=O)[C@]1(CC2CCCC2)[C@H](C(F)F)[N@@]1C(C)C | 0.0 |
| CC(=O)[C@]1(CC2CCCC2)[C@@H](C(F)F)[N@]1C(C)C | 1.3 |
| CC(=O)[C@]1(CC2CCCC2)[C@H](C(F)F)[N@]1C(C)C | 3.6 |
| CC(=O)[C@]1(CC2CCCC2)[C@@H](C(F)F)[N@@]1C(C)C | 3.6 |

## C6H12BrNO2 (±0.5 kcal/mol)

| isomer | relative enthalpy (kcal/mol) |
| --- | --- |
| CC(=O)O[C@H](Br)CCCN | 0.0 |
| C[C@H](CCN)OC(=O)CBr | 2.8 |
| COCC[C@H](Br)NC(C)=O | 3.6 |
| CC(=O)OC[C@H](Br)N(C)C | 4.3 |
| COCCC[C@H](Br)C(N)=O | 4.9 |
| COC[C@H](Br)CNC(C)=O | 6.1 |
| CC(=O)O[C@H](CBr)N(C)C | 6.9 |
| CC(=O)O[C@H](Br)CN(C)C | 11.7 |
| COCCN(C)C(=O)CBr | 18.7 |
| CC(C)[C@H](Br)CC[N+](=O)[O-] | 59.8 |
| CC(C)(C)C[C@H](Br)[N+](=O)[O-] | 64.7 |
| CC(C)CC[C@H](Br)[N+](=O)[O-] | 65.9 |

## C8H16O2 (±0.5 kcal/mol)

| isomer | relative enthalpy (kcal/mol) |
| --- | --- |
| CC(C)C[C@H](C)CC(=O)O | 0.0 |
| CCC[C@H](CC)OC(C)=O | 6.4 |
| CO[C@H]1CC[C@H](O)[C@@H](C)C1 | 24.9 |
| COCC[C@H](O)CC1CC1 | 53.1 |

## C9H12N2O (±0.2 kcal/mol)

| isomer | relative enthalpy (kcal/mol) |
| --- | --- |
| Nc1ccc([C@H]2N[C@@H]2CO)cc1 | 0.0 |
| Nc1ccc([C@H]2N[C@H]2CO)cc1 | 0.1 |

## C11H14O2S2 (±0.2 kcal/mol)

| isomer | relative enthalpy (kcal/mol) |
| --- | --- |
| CO[C@H]1SCc2ccc(SC)cc2[C@H]1O | 0.0 |
| CO[C@H]1SCc2ccc(SC)cc2[C@@H]1O | 0.4 |